Isomers (calculated, isolated molecules, 298.15 K):

C10H12N2O2 (±0.01 eV)

isomer	enthalpy above the lowest of these (eV)
C#C[C@@H]1N[C@@](C#N)(CC)OC[C@H]1C=O	0.000
C#C[C@@H]1N[C@](C#N)(CC)OC[C@@H]1C=O	0.009
C#C[C@@H]1N[C@](C#N)(CC)OC[C@H]1C=O	0.011
C#C[C@@H]1N[C@@](C#N)(CC)OC[C@@H]1C=O	0.186

C8H12N2O2S (±0.01 eV)

isomer	enthalpy above the lowest of these (eV)
CC(=O)N[C@@]1(C)CN(C=O)[C@H]2S[C@H]21	0.000
CC(=O)N[C@@]1(C)CN(C=O)[C@@H]2S[C@@H]21	0.012

C17H18FNO2S (±0.04 eV)

isomer	enthalpy above the lowest of these (eV)
O=S(=O)(Nc1cccc2c1CCCCC2)c1cccc(F)c1	0.000
CCc1cc(SCc2ccc(F)cc2OC)c(C(C)=O)cn1	0.472

C4H8N2O2 (±0.008 eV)

isomer	enthalpy above the lowest of these (eV)
N#C[C@@H](O)[C@@H](O)CN	0.000
N#C[C@@H](O)[C@H](O)CN	0.068

C11H16F3N3O3S (±0.04 eV)

isomer	enthalpy above the lowest of these (eV)
Cc1n[nH]cc1S(=O)(=O)N[C@@H]1CCC[C@@H](OC(F)(F)F)C1	0.000
O=[N+]([O-])[C@@]12CNCN[C@@H]1[C@H]1CC[C@@]1(S)C[C@@H]2OC(F)(F)F	3.143

C6H13OP (±0.016 eV)

isomer	enthalpy above the lowest of these (eV)
C=C(C)CP(C)(C)=O	0.000
CP(C)(=O)CC1CC1	0.457
CCC[P@@H]CC(C)=O	1.233
CP(C)[C@@H]1CCCO1	1.497
CP(C)/C=C/CCO	1.776
C/C=C/OCP(C)C	2.089
CO[P@@H]CC1CCC1	2.142
COC/C=C/P(C)C	2.263

C6H13NO2Si (±0.009 eV)

isomer	enthalpy above the lowest of these (eV)
O=[N+]([O-])[C@H]1CC[C@H]([SiH3])CC1	0.000
O=[N+]([O-])[C@H]1CC[C@@H]([SiH3])CC1	0.081

C9H16O (±0.009 eV)

isomer	enthalpy above the lowest of these (eV)
CC(C)[C@@H]1CC[C@H](C=O)C1	0.000
CC(C)[C@@H]1CC[C@@H](C=O)C1	0.008